# Bonds broken and formed, calculated (gas phase, 298.15 K, bond dissociation enthalpies in kJ/mol, ±2 kJ/mol)

COC1CCC(=O)C(C(N)=O)C1 + ClCl -> Cl + COC1CC(Cl)C(=O)C(C(N)=O)C1
Broken: H-C in COC1CCC(=O)C(C(N)=O)C1 378.5, Cl-Cl in ClCl 242.0
Formed: H-Cl in Cl 431.1, C-Cl in COC1CC(Cl)C(=O)C(C(N)=O)C1 299.1
ΔH = 620.5 - 730.2 = -109.7 kJ/mol

COC1CCC(=O)C(Cc2ccccc2)C1 + C -> COC1CCC(=O)C(C)C1 + Cc1ccccc1
Broken: C-C in COC1CCC(=O)C(Cc2ccccc2)C1 295.6, C-H in C 438.0
Formed: C-C in COC1CCC(=O)C(C)C1 342.7, C-H in Cc1ccccc1 374.7
ΔH = 733.6 - 717.4 = 16.2 kJ/mol

COC1CCC(=O)C(O)C1 + Cl -> O=C1CCC(Cl)CC1O + CO
Broken: C-O in COC1CCC(=O)C(O)C1 363.1, Cl-H in Cl 431.1
Formed: C-Cl in O=C1CCC(Cl)CC1O 355.8, O-H in CO 438.1
ΔH = 794.2 - 793.9 = 0.3 kJ/mol